Calculated geometry (gas phase, Å, at the energy minimum):

CC(=O)NCC(=O)Oc1ccccc1, C10H11NO3

25
CC(=O)NCC(=O)Oc1ccccc1
H 2.1701 -3.1075 3.1198
O 0.9959 -4.3853 0.3264
H 1.4939 -4.7396 2.9343
C 0.2957 -1.7876 -0.1228
C -0.8699 1.5264 -1.1111
H 0.6075 1.8866 -2.6087
O -0.5742 0.1596 -1.0844
H -2.9832 3.7906 0.2087
C 0.0658 -0.3066 0.0070
H -0.6665 -2.2888 -0.2394
H 0.8573 -1.9835 -1.0374
H 3.0174 -4.3335 2.1576
H -2.4046 1.3800 0.3727
C -0.4980 3.6718 -2.0917
H 1.2305 -1.5740 1.7425
N 0.9961 -2.2538 1.0401
C 2.0410 -3.9435 2.4361
C -2.1973 3.3812 -0.4094
C 1.3007 -3.5676 1.1781
H 0.0381 4.3052 -2.7834
C -1.8814 2.0316 -0.3116
H -1.7594 5.2497 -1.3692
C -0.1715 2.3227 -2.0006
O 0.4039 0.3641 0.9435
C -1.5082 4.2016 -1.2972

Rotational constants (GHz): 2.660, 0.250, 0.243

CNc1cn(C(=O)[C@H]2CCOC2)c(N)c1N(C[C@@H]1CO1)C(C)=O, C15H22N4O4

45
CNc1cn(C(=O)[C@H]2CCOC2)c(N)c1N(C[C@@H]1CO1)C(C)=O
C 1.6993 0.0945 3.9841
C -0.2866 -0.4107 0.7554
H 2.5661 3.8858 -1.3905
H -0.7495 0.1493 -3.8906
C 2.0208 2.9530 -1.5026
O -0.6919 2.3827 4.0303
H 2.6568 2.2538 -2.0449
H -1.2686 -2.1051 1.2037
H -0.1234 -3.3321 -4.2339
H 1.7223 -1.3765 2.3495
H -0.8917 -3.8695 -2.7240
H 0.9315 0.4075 -2.1988
O -1.9793 -1.3493 -4.5001
H -0.8226 -1.1173 2.5417
C -0.8212 -3.0601 -3.4448
C 1.7798 -1.2528 3.4243
H -1.7377 2.4279 1.0437
H -2.9545 -2.7256 -3.2950
H 2.4639 1.3895 2.4493
H 1.6029 2.2134 3.7627
H -2.0110 -0.2896 -2.7253
N 1.7242 2.4115 -0.1929
C 1.6021 1.3403 3.1153
H -2.6846 2.6483 2.5402
H 1.1208 3.1322 -2.1005
C 0.6544 0.4030 -1.1643
C -0.7227 1.9605 2.8887
N -0.1114 -0.6562 -0.6076
H 0.6716 -1.5388 -2.9932
C -0.3763 -1.7475 -2.7877
H -2.3700 1.0233 1.8933
N -1.0715 -1.1853 1.5632
O -1.2009 -2.6470 -0.7195
O 0.5686 -0.7758 4.0339
N 0.3987 1.4063 2.3054
H 1.4171 3.0969 0.4800
C 0.3583 0.7606 1.0549
C -0.5972 -1.7564 -1.2899
H 2.1517 0.2589 4.9552
C -1.9592 2.0236 2.0304
C 0.9525 1.2659 -0.1550
C -1.2972 -0.6837 -3.4577
H 2.2824 -2.0370 3.9745
H -2.4525 -3.2870 -4.9089
C -2.1641 -2.6852 -4.0520

Rotational constants (GHz): 0.450, 0.156, 0.139

CC(=O)C[C@H]1CCNCN1, C7H14N2O

24
CC(=O)C[C@H]1CCNCN1
H -3.0326 0.2397 -1.0979
C 1.2271 -1.7035 0.1217
N 2.4971 -1.0631 -0.1773
H -1.3006 2.0724 -0.1026
H -4.0017 -0.5748 0.1614
H -0.4461 -0.0059 -1.0865
C -2.3395 0.5231 0.9205
C -2.9991 -0.3021 -0.1526
C -1.0526 1.2358 0.5569
O -2.8162 0.6280 2.0293
H 0.4358 -0.5738 1.6231
H -0.6353 1.6507 1.4758
H 2.9553 -0.8004 0.6872
H 3.2599 0.6152 -1.1523
C -0.0335 0.3424 -0.1323
H 0.8418 -2.1097 -0.8165
H 1.0837 1.9136 -1.1194
H 1.6485 1.5155 0.5040
C 1.2673 1.0871 -0.4286
C 2.3001 0.1218 -1.0062
H 1.9626 -0.2214 -1.9882
H -2.4055 -1.2040 -0.3034
H 1.4006 -2.5332 0.8033
N 0.1828 -0.8533 0.6806

Rotational constants (GHz): 2.846, 0.736, 0.681

COC(C)(C)Sc1nc(Cl)no1, C6H9ClN2O2S

21
COC(C)(C)Sc1nc(Cl)no1
H -1.9925 -0.5094 -1.7166
C 3.2119 -1.4792 -0.7012
C -0.9305 0.0998 0.0186
S 0.1524 -0.6634 1.3584
H 0.1253 1.9966 0.0940
H -1.8722 -1.7596 -0.4669
C 1.6161 -1.0640 0.5358
N 1.9356 -0.9907 -0.7259
H -2.9398 1.5939 2.1352
Cl 4.1498 -1.6155 -2.1042
C -2.0311 1.5999 1.5422
H -0.4587 -1.3692 -1.4761
H -1.1666 1.5802 2.2078
H 0.5817 0.9368 -1.2439
C -1.3344 -0.9640 -0.9760
N 3.6775 -1.8400 0.4588
O 2.5922 -1.5570 1.3118
H -2.0009 2.5056 0.9373
H -0.9762 1.7797 -1.2813
O -2.0907 0.4358 0.7290
C -0.2489 1.2838 -0.6367

Rotational constants (GHz): 1.655, 0.367, 0.329

COC(=O)c1ccnc(NC(C)=O)c1O[C@H]1CCCS1, C13H16N2O4S

36
COC(=O)c1ccnc(NC(C)=O)c1O[C@H]1CCCS1
H 1.2722 1.9753 2.9580
H 1.6608 -4.6745 -1.5360
H -2.4368 4.7210 -0.8974
C 2.7935 0.4405 2.6407
H 0.1754 -1.8983 1.0739
N 0.0374 -2.2609 0.1429
H 3.5103 1.2503 2.5076
H 2.9719 -0.0146 3.6153
H 4.0190 -0.7816 1.2973
C 0.9299 -3.8733 -1.5272
C -2.0123 0.3807 -2.2327
C 0.8609 -3.3405 -0.1285
C 2.9755 -0.5651 1.5134
H 0.6729 0.3276 3.0680
O -2.8925 2.7212 -1.2224
H 0.6903 1.9672 0.6783
C -1.7147 -0.9016 -2.6406
H -4.0773 4.3270 -1.4855
C 0.9194 0.9806 1.0656
C -1.5518 0.8214 -0.9837
C 1.3647 0.9780 2.5333
C -0.6107 -1.3792 -0.7083
N -1.0474 -1.7866 -1.8871
S 2.2607 0.2759 0.0751
O -1.3652 2.7719 0.4135
C -0.8038 -0.0634 -0.2171
O 1.5055 -3.8113 0.7896
H -2.5947 1.0376 -2.8578
C -3.2783 4.0389 -0.8133
O -0.3053 0.2028 1.0241
H 1.2165 -3.0848 -2.2203
H 2.4594 -1.5073 1.7014
H -2.0420 -1.2605 -3.6067
C -1.8935 2.1920 -0.5019
H -3.6255 4.0251 0.2160
H -0.0444 -4.2317 -1.8474

Rotational constants (GHz): 0.441, 0.258, 0.179

C#CC[C@H](Cl)CCS, C6H9ClS

17
C#CC[C@H](Cl)CCS
S 2.1243 -1.9529 0.4407
Cl -1.9814 -1.7032 0.2575
C 0.9065 -1.1993 1.5550
H 0.7594 0.7129 0.5850
H 2.8624 -0.8519 0.2572
H 1.4155 -0.8384 2.4454
H -2.1281 0.2709 -1.7096
H -0.1260 -1.0318 -0.9942
H 0.9639 3.0620 -2.4073
H -0.5728 0.3459 1.6790
C 0.2707 2.3787 -1.9834
C -0.7433 -0.5104 -0.2668
H -2.1004 1.1552 -0.1924
C 0.0908 -0.0821 0.9232
H 0.2587 -2.0221 1.8537
C -0.5293 1.6107 -1.5121
C -1.4710 0.6559 -0.9308

Rotational constants (GHz): 1.449, 0.980, 0.654